A molecule relaxed and distorted, computed positions (bohr). Atoms in the order of the SMILES, hydrogens last

## CC(C)/C=C/[C@@H](C=O)CN

0.0058 hartree higher:
25
positions
C 5.128 -2.405 -2.523
C 2.409 -1.605 -3.065
C 1.086 -3.571 -4.714
C 0.989 -1.230 -0.644
C -0.078 0.932 0.084
C -1.488 1.298 2.522
C 0.077 3.036 4.169
O -0.540 5.151 4.773
C -4.142 2.330 2.110
N -5.480 2.521 4.515
H 6.168 -2.683 -4.279
H 5.158 -4.184 -1.482
H 6.111 -0.989 -1.399
H 2.436 0.197 -4.075
H 0.992 -5.568 -3.643
H 2.113 -3.848 -6.479
H -0.837 -2.995 -5.164
H 0.829 -2.880 0.574
H 0.074 2.584 -1.130
H -1.603 -0.512 3.513
H 1.921 2.259 4.761
H -5.157 1.012 0.898
H -4.002 4.129 1.095
H -7.344 2.802 4.208
H -4.836 4.042 5.476

Relaxed:
25
positions
C 5.128 -2.405 -2.523
C 2.409 -1.605 -3.065
C 1.086 -3.571 -4.714
C 0.989 -1.230 -0.644
C -0.078 0.932 0.084
C -1.488 1.298 2.522
C 0.077 3.036 4.169
O -0.540 5.151 4.773
C -4.142 2.330 2.110
N -5.480 2.521 4.515
H 6.168 -2.683 -4.279
H 5.158 -4.184 -1.482
H 6.111 -0.989 -1.399
H 2.436 0.197 -4.075
H 1.000 -5.385 -3.740
H 2.113 -3.848 -6.479
H -0.837 -2.995 -5.164
H 0.829 -2.880 0.574
H 0.074 2.584 -1.130
H -1.603 -0.512 3.513
H 1.921 2.259 4.761
H -5.157 1.012 0.898
H -4.002 4.129 1.095
H -7.344 2.802 4.208
H -4.836 4.042 5.476